Geometry and vibrations of FC(F)c1cccc(/C=C\Br)c1, C9H7BrF2 (calculated, gas phase, Å, at the energy minimum)

Frequencies (harmonic, cm-1): 18, 24, 93, 133, 143, 192, 248, 337, 393, 427, 442, 502, 535, 556, 598, 670, 684, 724, 741, 816, 833, 911, 938, 949, 965, 1004, 1016, 1099, 1116, 1134, 1181, 1195, 1224, 1274, 1328, 1350, 1359, 1391, 1408, 1463, 1529, 1637, 1651, 1670, 3086, 3145, 3193, 3194, 3211, 3226, 3228
Zero-point energy: 3.731 eV
Entropy at 298.15 K (vibrations below 60 cm^-1 counted as 60): 441.6 J/(mol K)
Rotational constants (GHz): 2.016, 0.249, 0.227

19
C9H7BrF2
F -1.50 3.46 -0.78
C 1.92 -2.85 0.05
Br 1.33 -3.61 1.66
C -1.76 -0.32 0.88
C 1.46 -1.74 -0.53
H -0.90 -2.28 0.81
H 0.15 3.47 0.31
C -1.61 1.02 0.54
C -0.30 2.88 -0.49
H 1.38 0.84 -1.04
C -0.77 -1.24 0.55
H 2.00 -1.45 -1.42
H -2.65 -0.65 1.39
C 0.38 -0.83 -0.13
H -2.39 1.74 0.79
F 0.49 3.03 -1.59
C -0.48 1.43 -0.15
C 0.50 0.51 -0.49
H 2.75 -3.40 -0.37